**Enthalpies of homolysis, calculated (isolated molecules, 298.15 K, some bonds left out, ±2 kJ/mol)**

CON1CCCC1:

bond  radicals formed                      enthalpy of homolysis (kJ/mol)
C-H   CON1C[CH]CC1 + hydrogen atom ([H])   409.5
C-H   [CH2]ON1CCCC1 + hydrogen atom ([H])  402.2
C-H   CON1[CH]CCC1 + hydrogen atom ([H])   390.4
C-O   methyl radical ([CH3]) + [O]N1CCCC1  217.8
N-O   methoxy radical (C[O]) + C1CC[N]C1   216.5

CS(=O)(=O)C1CCN(Br)C1:

bond  radicals formed                                  enthalpy of homolysis (kJ/mol)
C-H   [CH2]S(=O)(=O)C1CCN(Br)C1 + hydrogen atom ([H])  435.2
C-H   CS(=O)(=O)[C]1CCN(Br)C1 + hydrogen atom ([H])    411.4
C-H   CS(=O)(=O)C1[CH]CN(Br)C1 + hydrogen atom ([H])   407.8
C-S   methyl radical ([CH3]) + O=[S](=O)C1CCN(Br)C1    300.5
C-S   C[S](=O)=O + BrN1C[CH]CC1                        294.9
Br-N  CS(=O)(=O)C1CC[N]C1 + bromine atom ([Br])        192.0

CS(=O)(=O)C1CCN(C2CC2)C1:

bond  radicals formed                                     enthalpy of homolysis (kJ/mol)
C-H   CS(=O)(=O)C1CCN(C2[CH]C2)C1 + hydrogen atom ([H])   458.7
C-H   [CH2]S(=O)(=O)C1CCN(C2CC2)C1 + hydrogen atom ([H])  433.9
C-H   CS(=O)(=O)C1CCN([C]2CC2)C1 + hydrogen atom ([H])    420.7
C-H   CS(=O)(=O)[C]1CCN(C2CC2)C1 + hydrogen atom ([H])    409.7
C-H   CS(=O)(=O)C1[CH]CN(C2CC2)C1 + hydrogen atom ([H])   405.3
C-H   CS(=O)(=O)C1C[CH]N(C2CC2)C1 + hydrogen atom ([H])   390.3
C-N   CS(=O)(=O)C1CC[N]C1 + [CH]1CC1                      378.2
C-H   CS(=O)(=O)C1[CH]N(C2CC2)CC1 + hydrogen atom ([H])   372.8
C-S   methyl radical ([CH3]) + O=[S](=O)C1CCN(C2CC2)C1    299.5
C-S   C[S](=O)=O + [CH]1CCN(C2CC2)C1                      299.2

CS(=O)(=O)C1CCN(CN)C1:

bond  radicals formed                                   enthalpy of homolysis (kJ/mol)
C-H   [CH2]S(=O)(=O)C1CCN(CN)C1 + hydrogen atom ([H])   433.6
N-H   CS(=O)(=O)C1CCN(C[NH])C1 + hydrogen atom ([H])    422.1
C-H   CS(=O)(=O)[C]1CCN(CN)C1 + hydrogen atom ([H])     409.2
C-H   CS(=O)(=O)C1[CH]CN(CN)C1 + hydrogen atom ([H])    405.6
C-H   CS(=O)(=O)C1CCN([CH]N)C1 + hydrogen atom ([H])    387.1
C-H   CS(=O)(=O)C1C[CH]N(CN)C1 + hydrogen atom ([H])    382.1
C-H   CS(=O)(=O)C1[CH]N(CN)CC1 + hydrogen atom ([H])    367.4
C-N   [CH2]N1CCC(S(C)(=O)=O)C1 + amino radical ([NH2])  339.9
C-N   CS(=O)(=O)C1CC[N]C1 + [CH2]N                      315.2
C-S   methyl radical ([CH3]) + NCN1CCC([S](=O)=O)C1     299.4
C-S   C[S](=O)=O + NCN1C[CH]CC1                         297.6

CS(=O)(=O)C1CCN(CO)C1:

bond  radicals formed                                     enthalpy of homolysis (kJ/mol)
O-H   CS(=O)(=O)C1CCN(C[O])C1 + hydrogen atom ([H])       440.0
C-H   [CH2]S(=O)(=O)C1CCN(CO)C1 + hydrogen atom ([H])     433.9
C-H   CS(=O)(=O)[C]1CCN(CO)C1 + hydrogen atom ([H])       409.2
C-H   CS(=O)(=O)C1[CH]CN(CO)C1 + hydrogen atom ([H])      405.2
C-H   CS(=O)(=O)C1CCN([CH]O)C1 + hydrogen atom ([H])      394.6
C-H   CS(=O)(=O)C1C[CH]N(CO)C1 + hydrogen atom ([H])      387.8
C-O   [CH2]N1CCC(S(C)(=O)=O)C1 + hydroxyl radical ([OH])  378.6
C-H   CS(=O)(=O)C1[CH]N(CO)CC1 + hydrogen atom ([H])      374.7
C-N   CS(=O)(=O)C1CC[N]C1 + [CH2]O                        336.1
C-S   methyl radical ([CH3]) + O=[S](=O)C1CCN(CO)C1       299.2
C-S   C[S](=O)=O + OCN1C[CH]CC1                           296.4

CS(=O)(=O)C1CCN(Cl)C1:

bond  radicals formed                                  enthalpy of homolysis (kJ/mol)
C-H   [CH2]S(=O)(=O)C1CCN(Cl)C1 + hydrogen atom ([H])  437.1
C-H   CS(=O)(=O)[C]1CCN(Cl)C1 + hydrogen atom ([H])    410.0
C-H   CS(=O)(=O)C1[CH]CN(Cl)C1 + hydrogen atom ([H])   408.1
C-S   methyl radical ([CH3]) + O=[S](=O)C1CCN(Cl)C1    300.7
C-S   C[S](=O)=O + ClN1C[CH]CC1                        294.6
Cl-N  CS(=O)(=O)C1CC[N]C1 + chlorine atom ([Cl])       235.1

CS(=O)(=O)C1CCN(F)C1:

bond  radicals formed                                 enthalpy of homolysis (kJ/mol)
C-H   [CH2]S(=O)(=O)C1CCN(F)C1 + hydrogen atom ([H])  437.0
C-H   CS(=O)(=O)C1[CH]CN(F)C1 + hydrogen atom ([H])   414.8
C-H   CS(=O)(=O)[C]1CCN(F)C1 + hydrogen atom ([H])    411.9
C-S   methyl radical ([CH3]) + O=[S](=O)C1CCN(F)C1    301.2
C-S   C[S](=O)=O + FN1C[CH]CC1                        296.4
F-N   CS(=O)(=O)C1CC[N]C1 + fluorine atom ([F])       294.0

CS(=O)(=O)N1CCC(C#N)C1:

bond  radicals formed                                   enthalpy of homolysis (kJ/mol)
C-C   CS(=O)(=O)N1C[CH]CC1 + [C]#N                      493.8
C-H   [CH2]S(=O)(=O)N1CCC(C#N)C1 + hydrogen atom ([H])  433.0
C-H   CS(=O)(=O)N1C[CH]C(C#N)C1 + hydrogen atom ([H])   422.2
C-H   CS(=O)(=O)N1[CH]C(C#N)CC1 + hydrogen atom ([H])   390.7
C-H   CS(=O)(=O)N1[CH]CC(C#N)C1 + hydrogen atom ([H])   389.8
C-H   CS(=O)(=O)N1CC[C](C#N)C1 + hydrogen atom ([H])    382.1
C-S   methyl radical ([CH3]) + N#CC1CCN([S](=O)=O)C1    313.3
N-S   C[S](=O)=O + N#CC1CC[N]C1                         289.5